Bond lengths and angles (calculated, gas phase, atoms numbered as in the SMILES, hydrogens last):

NS(=O)(=O)[C@H]1[C@H]2CCC[C@@H]2[C@H](F)[C@@H]1[N+](=O)[O-]

| bond | length (Å) |
| --- | --- |
| N1-S2 | 1.644 |
| S2=O3 | 1.432 |
| S2=O4 | 1.426 |
| S2-C5 | 1.776 |
| C5-C6 | 1.537 |
| C6-C7 | 1.520 |
| C7-C8 | 1.557 |
| C8-C9 | 1.561 |
| C9-C10 | 1.518 |
| C10-C11 | 1.510 |
| C11-F12 | 1.387 |
| C11-C13 | 1.543 |
| C13-N14 | 1.500 |
| N14=O15 | 1.217 |
| N14-O16 | 1.220 |
| C13-C5 | 1.542 |
| C10-C6 | 1.523 |

| angle | value (degrees) |
| --- | --- |
| N1-S2-O3 | 106.2 |
| N1-S2-O4 | 109.8 |
| N1-S2-C5 | 101.8 |
| O3-S2-O4 | 121.5 |
| O3-S2-C5 | 108.6 |
| O4-S2-C5 | 107.3 |
| S2-C5-C6 | 113.0 |
| S2-C5-C13 | 110.9 |
| C6-C5-C13 | 103.7 |
| C5-C6-C7 | 128.2 |
| C5-C6-C10 | 104.0 |
| C7-C6-C10 | 102.3 |
| C6-C7-C8 | 101.5 |
| C7-C8-C9 | 107.3 |

C[C@H](C1CCCCCC1)[C@]12CCCCCC[C@@H]1CNN2

| bond | length (Å) |
| --- | --- |
| C1-C2 | 1.531 |
| C2-C3 | 1.551 |
| C3-C4 | 1.531 |
| C4-C5 | 1.529 |
| C5-C6 | 1.530 |
| C6-C7 | 1.530 |
| C7-C8 | 1.532 |
| C8-C9 | 1.532 |
| C2-C10 | 1.550 |
| C10-C11 | 1.535 |
| C11-C12 | 1.527 |
| C12-C13 | 1.531 |
| C13-C14 | 1.536 |
| C14-C15 | 1.527 |
| C15-C16 | 1.525 |
| C16-C17 | 1.532 |
| C17-C18 | 1.542 |
| C18-N19 | 1.470 |
| N19-N20 | 1.431 |
| C9-C3 | 1.538 |
| C17-C10 | 1.560 |
| N20-C10 | 1.484 |

| angle | value (degrees) |
| --- | --- |
| C1-C2-C3 | 110.4 |
| C1-C2-C10 | 111.7 |
| C3-C2-C10 | 115.3 |
| C2-C3-C4 | 109.3 |
| C2-C3-C9 | 113.3 |
| C4-C3-C9 | 112.7 |
| C3-C4-C5 | 116.5 |
| C4-C5-C6 | 114.0 |
| C5-C6-C7 | 115.2 |
| C6-C7-C8 | 115.3 |
| C7-C8-C9 | 114.9 |
| C8-C9-C3 | 112.8 |
| C2-C10-C11 | 110.6 |
| C2-C10-C17 | 114.9 |

CNc1nnc2c(n1)[C@H]1NCCC[C@@H]1CC2

| bond | length (Å) |
| --- | --- |
| C1-N2 | 1.446 |
| N2-C3 | 1.355 |
| C3:N4 | 1.338 |
| N4:N5 | 1.330 |
| N5:C6 | 1.326 |
| C6:C7 | 1.408 |
| C7:N8 | 1.317 |
| C7-C9 | 1.504 |
| C9-N10 | 1.450 |
| N10-C11 | 1.458 |
| C11-C12 | 1.522 |
| C12-C13 | 1.527 |
| C13-C14 | 1.523 |
| C14-C15 | 1.521 |
| C15-C16 | 1.526 |
| N8:C3 | 1.348 |
| C14-C9 | 1.525 |
| C16-C6 | 1.505 |

| angle | value (degrees) |
| --- | --- |
| C1-N2-C3 | 121.8 |
| N2-C3-N4 | 117.4 |
| N2-C3-N8 | 116.6 |
| N4-C3-N8 | 126.0 |
| C3-N4-N5 | 117.7 |
| N4-N5-C6 | 120.0 |
| N5-C6-C7 | 120.1 |
| N5-C6-C16 | 117.4 |
| C7-C6-C16 | 122.4 |
| C6-C7-N8 | 120.9 |
| C6-C7-C9 | 121.2 |
| N8-C7-C9 | 117.9 |
| C7-N8-C3 | 115.2 |
| C7-C9-N10 | 111.1 |